**Bonds broken and formed, calculated (isolated molecules, 298.15 K, bond dissociation enthalpies in kcal/mol, machine-learned potential, ±0.5 kcal/mol)**

CCCC=NCCO + bromine (BrBr) → OCBr + CCCC=NCBr: ΔH -4.0 kcal/mol
  broken: C-C in CCCC=NCCO 77.2, Br-Br in bromine (BrBr) 46.0
  formed: C-Br in OCBr 68.7, C-Br in CCCC=NCBr 58.5